Deprotonation enthalpies (calculated, gas phase, 298.15 K, ±2 kJ/mol):

COCOC(=O)C(O)S:

ion formed: atom, deprotonation enthalpy (kJ/mol)
COCOC(=O)C(O)[S-]: S, 1401
COCOC(=O)[C-](O)S: C, 1488

COCOC(=O)C(O)SC:

COCOC(=O)[C-](O)SC: C, 1492

COCOC(=O)C(O)c1ccccc1:

COCOC(=O)[C-](O)c1ccccc1: C, 1467
COCOC(=O)C([O-])c1ccccc1: O, 1500

CS(=O)(=O)C(O)C(=O)OCC(N)=O:

CS(=O)(=O)[C-](O)C(=O)OCC(N)=O: C, 1414
CS(=O)(=O)C(O)C(=O)OCC([NH-])=O: N, 1445
[CH2-]S(=O)(=O)C(O)C(=O)OCC(N)=O: C, 1446
CS(=O)(=O)C(O)C(=O)O[CH-]C(N)=O: C, 1498

CS(=O)(=O)C(O)C(=O)OCCN:

CS(=O)(=O)[C-](O)C(=O)OCCN: C, 1451
[CH2-]S(=O)(=O)C(O)C(=O)OCCN: C, 1483

CS(=O)(=O)C(O)C(=O)OCCO:

CS(=O)(=O)[C-](O)C(=O)OCCO: C, 1434
[CH2-]S(=O)(=O)C(O)C(=O)OCCO: C, 1463
CS(=O)(=O)C(O)C(=O)OCC[O-]: O, 1493

CS(=O)(=O)C(O)C(=O)OCCc1ccccc1:

CS(=O)(=O)[C-](O)C(=O)OCCc1ccccc1: C, 1447
[CH2-]S(=O)(=O)C(O)C(=O)OCCc1ccccc1: C, 1486

CS(=O)(=O)C(O)C(=O)OCCl:

CS(=O)(=O)[C-](O)C(=O)OCCl: C, 1422
[CH2-]S(=O)(=O)C(O)C(=O)OCCl: C, 1472